## Calculated bond lengths and angles (isolated molecules, atoms numbered as in the SMILES, hydrogens last)

### CN(c1ccc2ccnnc2c1)[C@@]12CC[C@@H]3CCC[C@@H]3[C@@H]1CSS2

bond: length (Å)
C1-N2: 1.462
N2-C3: 1.437
C3:C4: 1.425
C4:C5: 1.368
C5:C6: 1.417
C6:C7: 1.403
C7:C8: 1.370
C8:N9: 1.360
N9:N10: 1.301
N10:C11: 1.365
C11:C12: 1.416
N2-C13: 1.459
C13-C14: 1.539
C14-C15: 1.523
C15-C16: 1.523
C16-C17: 1.527
C17-C18: 1.527
C18-C19: 1.537
C19-C20: 1.549
C20-C21: 1.537
C21-C22: 1.531
C22-S23: 1.807
S23-S24: 2.056
C12:C3: 1.368
C21-C13: 1.563
C11:C6: 1.412
S24-C13: 1.887
C20-C16: 1.549
C1-H25: 1.095
C1-H26: 1.086
C1-H27: 1.088
C4-H28: 1.081
C5-H29: 1.082
C7-H30: 1.081
C8-H31: 1.080
C12-H32: 1.081
C14-H33: 1.092
C14-H34: 1.092
C15-H35: 1.091
C15-H36: 1.090
C16-H37: 1.095
C17-H38: 1.093
C17-H39: 1.090
C18-H40: 1.089
C18-H41: 1.092
C19-H42: 1.090
C19-H43: 1.089
C20-H44: 1.092
C21-H45: 1.090
C22-H46: 1.089
C22-H47: 1.087

angle: value (degrees)
C1-N2-C3: 110.0
C1-N2-C13: 115.6
C3-N2-C13: 115.6
N2-C3-C4: 121.3
N2-C3-C12: 118.9
C4-C3-C12: 119.8
C3-C4-C5: 120.9
C4-C5-C6: 120.1
C5-C6-C7: 125.0
C5-C6-C11: 119.1
C7-C6-C11: 116.0
C6-C7-C8: 117.6
C7-C8-N9: 123.8
C8-N9-N10: 119.9

### CN(c1ccc2ccnnc2c1)[C@@]12CC[C@@H]3CCC[C@@H]3[C@H]1CSS2

bond: length (Å)
C1-N2: 1.463
N2-C3: 1.436
C3:C4: 1.425
C4:C5: 1.368
C5:C6: 1.417
C6:C7: 1.404
C7:C8: 1.370
C8:N9: 1.360
N9:N10: 1.300
N10:C11: 1.365
C11:C12: 1.416
N2-C13: 1.452
C13-C14: 1.535
C14-C15: 1.528
C15-C16: 1.527
C16-C17: 1.544
C17-C18: 1.546
C18-C19: 1.536
C19-C20: 1.530
C20-C21: 1.531
C21-C22: 1.521
C22-S23: 1.823
S23-S24: 2.095
C12:C3: 1.370
C21-C13: 1.541
C11:C6: 1.412
S24-C13: 1.871
C20-C16: 1.542
C1-H25: 1.087
C1-H26: 1.097
C1-H27: 1.087
C4-H28: 1.080
C5-H29: 1.082
C7-H30: 1.082
C8-H31: 1.080
C12-H32: 1.080
C14-H33: 1.090
C14-H34: 1.089
C15-H35: 1.092
C15-H36: 1.091
C16-H37: 1.093
C17-H38: 1.089
C17-H39: 1.091
C18-H40: 1.088
C18-H41: 1.090
C19-H42: 1.092
C19-H43: 1.089
C20-H44: 1.088
C21-H45: 1.094
C22-H46: 1.088
C22-H47: 1.088

angle: value (degrees)
C1-N2-C3: 110.2
C1-N2-C13: 114.1
C3-N2-C13: 119.4
N2-C3-C4: 121.6
N2-C3-C12: 118.6
C4-C3-C12: 119.7
C3-C4-C5: 120.8
C4-C5-C6: 120.2
C5-C6-C7: 125.1
C5-C6-C11: 119.0
C7-C6-C11: 115.9
C6-C7-C8: 117.6
C7-C8-N9: 123.8
C8-N9-N10: 119.8